Conformers, computed (isolated molecules, atoms numbered as in the SMILES, hydrogens last, machine-learned potential, ±0.4 kJ/mol)

C#C[SiH2]OC[C@H]1CO1:

conformer	shape	relative energy (kJ/mol)
1	C2-Si3-O4-C5 43°; Si3-O4-C5-C6 75°; O4-C5-C6-C7 -142°	0.0
2	C2-Si3-O4-C5 -85°; Si3-O4-C5-C6 73°; O4-C5-C6-C7 -149°	2.9
3	C2-Si3-O4-C5 59°; Si3-O4-C5-C6 -179°; O4-C5-C6-C7 96°	2.9
4	C2-Si3-O4-C5 -59°; Si3-O4-C5-C6 -174°; O4-C5-C6-C7 96°	3.2
5	C2-Si3-O4-C5 -56°; Si3-O4-C5-C6 174°; O4-C5-C6-C7 -153°	3.9

C#C[SiH2]OCCc1ccccc1:

conformer	shape	relative energy (kJ/mol)
1	C2-Si3-O4-C5 68°; Si3-O4-C5-C6 112°; O4-C5-C6-C7 -62°; C5-C6-C7-C8 94°	0.0
2	C2-Si3-O4-C5 57°; Si3-O4-C5-C6 110°; O4-C5-C6-C7 -62°; C5-C6-C7-C8 -78°	0.1
3	C2-Si3-O4-C5 59°; Si3-O4-C5-C6 -178°; O4-C5-C6-C7 -179°; C5-C6-C7-C8 90°	1.3
4	C2-Si3-O4-C5 58°; Si3-O4-C5-C6 171°; O4-C5-C6-C7 -180°; C5-C6-C7-C8 88°	1.4
5	C2-Si3-O4-C5 63°; Si3-O4-C5-C6 163°; O4-C5-C6-C7 -65°; C5-C6-C7-C8 -91°	1.7

C#C[SiH2]OCOC:

conformer	shape	relative energy (kJ/mol)
1	C2-Si3-O4-C5 48°; Si3-O4-C5-O6 55°; O4-C5-O6-C7 68°	0.0
2	C2-Si3-O4-C5 85°; Si3-O4-C5-O6 -57°; O4-C5-O6-C7 -70°	0.4
3	C2-Si3-O4-C5 160°; Si3-O4-C5-O6 54°; O4-C5-O6-C7 70°	2.9
4	C2-Si3-O4-C5 -60°; Si3-O4-C5-O6 -176°; O4-C5-O6-C7 -68°	7.1
5	C2-Si3-O4-C5 60°; Si3-O4-C5-O6 -179°; O4-C5-O6-C7 -66°	7.5

C#C[SiH2]OC[N+](=O)[O-]:

conformer	shape	relative energy (kJ/mol)
1	C2-Si3-O4-C5 23°; Si3-O4-C5-N6 64°; O4-C5-N6-O7 -17°	0.0
2	C2-Si3-O4-C5 137°; Si3-O4-C5-N6 60°; O4-C5-N6-O7 -20°	2.7
3	C2-Si3-O4-C5 109°; Si3-O4-C5-N6 -61°; O4-C5-N6-O7 20°	6.6
4	C2-Si3-O4-C5 180°; Si3-O4-C5-N6 179°; O4-C5-N6-O7 -87°	29.3

C#C[SiH2]OC[SiH3]:

conformer	shape	relative energy (kJ/mol)
1	C2-Si3-O4-C5 -60°; Si3-O4-C5-Si6 180°	0.0
2	C2-Si3-O4-C5 -53°; Si3-O4-C5-Si6 -100°	3.0
3	C2-Si3-O4-C5 180°; Si3-O4-C5-Si6 180°	4.6
4	C2-Si3-O4-C5 178°; Si3-O4-C5-Si6 106°	7.4

C#C[SiH2]OCc1ccc(C)cc1:

conformer	shape	relative energy (kJ/mol)
1	C2-Si3-O4-C5 52°; Si3-O4-C5-C6 54°; O4-C5-C6-C7 -107°	0.0
2	C2-Si3-O4-C5 76°; Si3-O4-C5-C6 -60°; O4-C5-C6-C7 -71°	2.4
3	C2-Si3-O4-C5 60°; Si3-O4-C5-C6 180°; O4-C5-C6-C7 53°	4.7
4	C2-Si3-O4-C5 162°; Si3-O4-C5-C6 57°; O4-C5-C6-C7 -112°	5.7
5	C2-Si3-O4-C5 177°; Si3-O4-C5-C6 -179°; O4-C5-C6-C7 146°	9.1